Calculated electron affinities of radicals (gas phase, 298.15 K, ±0.02 eV):

radical	anion	electron affinity (eV)
C=CC[N]CC(C)C	C=CC[N-]CC(C)C	0.996
[CH2]S(=O)(=O)c1cc(C2CC2)on1	[CH2-]S(=O)(=O)c1cc(C2CC2)on1	2.566